Torsional energies of C[S@@](=O)[C@@H]1CC=CCC1, computed (isolated molecules, the rest relaxed at each angle, atoms numbered as in the SMILES, hydrogens last, machine-learned potential, ±0.1 kcal/mol)

C1-S2-C4-C5 angle (degrees): relative energy (kcal/mol)
-165: 0.4
-150: 0.8
-135: 2.0
-120: 2.9
-105: 2.6
-90: 1.5
-75: 0.4
-60: 0.0
-45: 0.6
-30: 2.1
-15: 4.2
0: 5.6
15: 5.4
30: 3.9
45: 2.2
60: 1.2
75: 0.9
90: 1.6
105: 3.3
120: 4.8
135: 5.0
150: 3.9
165: 2.2
180: 0.9